Enthalpies of isomers (calculated, gas phase, 298.15 K):

C11H15F2N3O5S (±0.3 kcal/mol):

isomer,enthalpy above the lowest of these (kcal/mol)
C[C@]1(OC(=O)c2cc(CCO)sn2)CON(C(F)F)[C@H]1NO,0.0
C[C@]1(OC(=O)c2cc(CCO)sn2)CON(C(F)F)[C@@H]1NO,2.7

C9H15ClO2S (±0.2 kcal/mol):

isomer,enthalpy above the lowest of these (kcal/mol)
COC(=O)[C@H]1CC[C@@H](Cl)[C@H](SC)C1,0.0
COC(=O)[C@H]1CC[C@H](Cl)[C@H](SC)C1,0.7
COC(=O)[C@H]1CC[C@H](Cl)[C@@H](SC)C1,0.9
COC(=O)[C@H]1CC[C@@H](Cl)[C@@H](SC)C1,1.1

C7H11BrS (±0.4 kcal/mol):

isomer,enthalpy above the lowest of these (kcal/mol)
Br[C@]12CCC[C@H]1CCS2,0.0
CS[C@H]1CCC=C[C@@H]1Br,13.0
CS[C@H]1CC[C@@]2(Br)C[C@@H]12,24.0
C=C[C@H](CC)S/C=C\Br,34.6
C=C[C@H](Br)S/C=C/CC,35.8
C#CC[C@H](Br)CCSC,44.9

C6H14N2O (±0.4 kcal/mol):

isomer,enthalpy above the lowest of these (kcal/mol)
CC(=O)N[C@H](C)CCN,0.0
NC[C@](N)(O)CC1CC1,29.5
CC(C)C/C(CN)=N\O,47.2
NC[C@H]1CCCCNO1,54.8
COC[N@]1C[C@H]1N(C)C,66.5

C9H14OS (±0.2 kcal/mol):

isomer,enthalpy above the lowest of these (kcal/mol)
C=C[C@H](CC)S/C=C/C(C)=O,0.0
C=C[C@H](CC)S/C=C\C(C)=O,1.8

C12H19F3N4OS (±0.3 kcal/mol):

isomer,enthalpy above the lowest of these (kcal/mol)
N[C@H]1CCCC[C@@H]([C@@H](Cc2c[nH]nn2)OC(F)(F)F)SC1,0.0
N[C@H]1CCCC[C@@H]([C@H](Cc2c[nH]nn2)OC(F)(F)F)SC1,1.2
N[C@H]1CCCC[C@H]([C@@H](Cc2c[nH]nn2)OC(F)(F)F)SC1,1.2
N[C@H]1CCCC[C@H]([C@H](Cc2c[nH]nn2)OC(F)(F)F)SC1,2.0

C18H32N4O (±1 kcal/mol):

isomer,enthalpy above the lowest of these (kcal/mol)
C1CC[C@]2(O[C@H]3CCN[C@@H]4NCC[C@@]45NCC[C@H]35)CCN[C@H]2C1,0.0
CONc1cc([C@H](C)CN)c(N(C)C)c2c1C[C@H](CN)CCC2,34.7

C9H13O2P (±0.5 kcal/mol):

isomer,enthalpy above the lowest of these (kcal/mol)
CP(C)(=O)c1cccc(CO)c1,0.0
COc1cccc(P(C)(C)=O)c1,5.3